Calculated positions (Å) and forces (meV/Å, ±9), distorted molecules. Atoms in the order of the SMILES, hydrogens last

CN(C)[C@@H]1CC[C@H](C(F)F)C1

Energy above the relaxed shape: 5198 meV

C1: at (-2.681, -0.825, -0.664); force (-3148, 6881, -8)
N2: at (-1.763, 0.009, 0.179); force (-1957, 1265, -2063)
C3: at (-2.293, 1.512, -0.019); force (1044, -3316, -2318)
C4: at (-0.443, -0.113, -0.299); force (-513, 1230, -4830)
C5: at (0.203, -1.597, -0.218); force (-1780, 7060, 6940)
C6: at (1.596, -1.164, -0.111); force (2682, -7097, -4077)
C7: at (1.729, 0.235, -0.031); force (6996, 3782, -1184)
C8: at (2.911, 0.505, 0.929); force (2643, 1891, 536)
F9: at (3.316, 1.846, 1.151); force (-2144, -365, -383)
F10: at (4.161, 0.058, 0.560); force (-653, -1303, -1433)
C11: at (0.510, 0.863, 0.328); force (-1342, -9208, 3475)
H12: at (-2.613, -1.791, -0.566); force (1324, -5288, 352)
H13: at (-3.692, -0.625, -0.117); force (1242, -268, -1433)
H14: at (-2.801, -0.488, -1.811); force (572, -632, 2429)
H15: at (-2.262, 1.873, -1.122); force (186, -868, 1538)
H16: at (-1.641, 2.090, 0.557); force (296, 1148, 1084)
H17: at (-3.309, 1.387, 0.256); force (-793, 695, 679)
H18: at (-0.417, 0.203, -1.575); force (-95, -824, 2813)
H19: at (-0.236, -2.077, -0.922); force (-1898, -3721, -4495)
H20: at (-0.241, -1.774, 0.807); force (548, -1013, -986)
H21: at (2.027, -1.753, 0.707); force (507, 451, -168)
H22: at (2.087, -1.658, -1.158); force (-539, 1503, 2880)
H23: at (2.171, 0.748, -0.926); force (-635, -864, -45)
H24: at (2.865, 0.083, 1.893); force (-1199, -463, 1321)
H25: at (0.576, 1.778, 0.197); force (-541, 8489, -1400)
H26: at (0.484, 0.570, 1.377); force (-799, 833, 777)

COC(=O)C[C@@](O)(CCl)OC

Energy above the relaxed shape: 1298 meV

C1: at (1.904, 2.460, -1.985); force (-579, 916, 1919)
O2: at (1.814, 1.689, -0.677); force (-1551, -442, -3028)
C3: at (1.040, 0.571, -0.898); force (1377, -681, -1423)
O4: at (0.617, 0.158, -1.999); force (716, 1728, 2175)
C5: at (1.033, -0.259, 0.326); force (-458, 181, 1831)
C6: at (-0.403, -0.870, 0.520); force (3690, -850, 1371)
O7: at (-0.684, -1.698, -0.495); force (-300, -316, -3768)
C8: at (-0.420, -1.738, 1.840); force (4012, 4071, -733)
Cl9: at (0.773, -2.994, 1.796); force (693, -680, 84)
O10: at (-1.196, 0.214, 0.609); force (-1571, 1393, 830)
C11: at (-2.567, -0.076, 0.738); force (-297, -1817, -3109)
H12: at (0.849, 2.703, -2.296); force (1327, -196, 217)
H13: at (2.420, 1.871, -2.727); force (26, -142, -69)
H14: at (2.484, 3.370, -1.681); force (-661, -890, -515)
H15: at (1.317, 0.394, 1.212); force (-398, -885, -1043)
H16: at (1.782, -1.066, 0.229); force (-439, 400, -57)
H17: at (-0.425, -1.247, -1.406); force (-547, -946, 2646)
H18: at (-0.191, -1.045, 2.689); force (-460, -773, -632)
H19: at (-1.291, -2.178, 1.876); force (-4583, -2140, 646)
H20: at (-2.919, -0.734, -0.124); force (679, 447, 991)
H21: at (-2.919, -0.544, 1.609); force (162, -485, 1581)
H22: at (-3.101, 0.787, 0.554); force (-839, 2106, 85)

COC[C@@H](NF)C(=O)O

Energy above the relaxed shape: 213 meV

C1: at (1.773, -0.103, 2.024); force (810, 1226, 66)
O2: at (1.360, -0.074, 0.680); force (-499, 466, -110)
C3: at (0.012, 0.404, 0.560); force (1262, -434, -821)
C4: at (-0.295, 0.270, -0.923); force (-1372, 15, 837)
N5: at (-0.112, -1.054, -1.482); force (79, -273, 2)
F6: at (-0.860, -1.956, -0.658); force (-94, 133, 1)
C7: at (-1.719, 0.811, -1.216); force (337, -2578, -1180)
O8: at (-2.261, 1.622, -0.559); force (-515, 1298, 642)
O9: at (-2.333, 0.170, -2.260); force (-454, 1758, 1109)
H10: at (1.678, 0.913, 2.495); force (316, -703, -439)
H11: at (2.826, -0.437, 2.024); force (-627, 209, 170)
H12: at (1.156, -0.751, 2.605); force (-378, -749, 410)
H13: at (-0.090, 1.445, 0.868); force (15, -71, 123)
H14: at (-0.616, -0.252, 1.121); force (-697, -209, 544)
H15: at (0.360, 0.902, -1.457); force (1024, 648, -752)
H16: at (0.832, -1.386, -1.275); force (-100, 348, -37)
H17: at (-1.747, -0.511, -2.539); force (895, -1085, -565)

CSC(=S)CP(C)C

Energy above the relaxed shape: 3423 meV

C1: at (2.700, 0.652, -1.584); force (-2588, -4795, -7028)
S2: at (0.889, 0.921, -1.738); force (1327, 76, -2020)
C3: at (0.516, 1.102, -0.156); force (-350, 980, 5009)
S4: at (1.530, 1.128, 1.222); force (-459, -202, -1762)
C5: at (-0.956, 1.357, 0.169); force (1253, 541, -3874)
P6: at (-1.996, -0.026, 0.438); force (-800, -3248, 1927)
C7: at (-1.279, -0.649, 2.070); force (-5794, 1702, 1677)
C8: at (-1.309, -1.424, -0.575); force (4973, 3455, 912)
H9: at (2.698, -0.273, -1.058); force (974, -462, 469)
H10: at (3.146, 1.430, -1.238); force (2738, 4617, 2628)
H11: at (3.180, 0.498, -2.863); force (-1677, 265, 3991)
H12: at (-1.385, 1.717, -0.809); force (112, 282, 833)
H13: at (-1.134, 2.080, 0.922); force (149, 671, 677)
H14: at (-1.650, -1.517, 2.571); force (-765, -1319, -888)
H15: at (-0.322, -0.725, 2.084); force (6346, -578, -582)
H16: at (-1.450, -0.028, 2.993); force (-169, 681, -1261)
H17: at (-0.140, -1.640, -0.597); force (-1988, 1181, 236)
H18: at (-1.585, -2.304, -0.262); force (-2214, -4565, 2695)
H19: at (-1.587, -1.492, -1.538); force (-1070, 719, -3639)